## Conformers of CC(=O)O[C@H]1CCN(Cl)C1, computed (gas phase, atoms numbered as in the SMILES, hydrogens last, ±0.1 kcal/mol)

conformer	shape	ΔE (kcal/mol)
1	C1-C2-O4-C5 -179°; C2-O4-C5-C6 168°	0.00
2	C1-C2-O4-C5 -180°; C2-O4-C5-C6 74°	0.02
3	C1-C2-O4-C5 -180°; C2-O4-C5-C6 176°	0.02
4	C1-C2-O4-C5 180°; C2-O4-C5-C6 76°	0.27
5	C1-C2-O4-C5 -179°; C2-O4-C5-C6 174°	0.35